Calculated conformers (isolated molecules, atoms numbered as in the SMILES, hydrogens last, machine-learned potential, ±0.4 kJ/mol):

C#CCOC(=N)Cc1ccncc1

conformer	shape	ΔE (kJ/mol)
1	C2-C3-O4-C5 74°; C3-O4-C5-N6 -6°; O4-C5-C7-C8 -71°; C5-C7-C8-C9 -76°	0.0
2	C2-C3-O4-C5 -71°; C3-O4-C5-N6 0°; O4-C5-C7-C8 -78°; C5-C7-C8-C9 -68°	0.2
3	C2-C3-O4-C5 -179°; C3-O4-C5-N6 -3°; O4-C5-C7-C8 -74°; C5-C7-C8-C9 98°	3.5
4	C2-C3-O4-C5 179°; C3-O4-C5-N6 -2°; O4-C5-C7-C8 -78°; C5-C7-C8-C9 -83°	3.5

C=C(C)CC(=N)OCC(C)(C)C

conformer	shape	ΔE (kJ/mol)
1	C1-C2-C4-C5 -105°; C2-C4-C5-N6 25°; C4-C5-O7-C8 -177°; C5-O7-C8-C9 -177°; O7-C8-C9-C10 62°	0.0
2	C1-C2-C4-C5 125°; C2-C4-C5-N6 123°; C4-C5-O7-C8 177°; C5-O7-C8-C9 -175°; O7-C8-C9-C10 59°	2.8
3	C1-C2-C4-C5 -106°; C2-C4-C5-N6 27°; C4-C5-O7-C8 -178°; C5-O7-C8-C9 -107°; O7-C8-C9-C10 -61°	3.7
4	C1-C2-C4-C5 105°; C2-C4-C5-N6 -25°; C4-C5-O7-C8 176°; C5-O7-C8-C9 -107°; O7-C8-C9-C10 -180°	4.3
5	C1-C2-C4-C5 8°; C2-C4-C5-N6 -96°; C4-C5-O7-C8 -175°; C5-O7-C8-C9 177°; O7-C8-C9-C10 -179°	5.1

C=C(C)CC(=N)OCC(F)F

conformer	shape	ΔE (kJ/mol)
1	C1-C2-C4-C5 -104°; C2-C4-C5-N6 23°; C4-C5-O7-C8 -175°; C5-O7-C8-C9 -80°; O7-C8-C9-F10 -60°	0.0
2	C1-C2-C4-C5 105°; C2-C4-C5-N6 -23°; C4-C5-O7-C8 178°; C5-O7-C8-C9 180°; O7-C8-C9-F10 -68°	2.1
3	C1-C2-C4-C5 126°; C2-C4-C5-N6 119°; C4-C5-O7-C8 -179°; C5-O7-C8-C9 -77°; O7-C8-C9-F10 -58°	4.9
4	C1-C2-C4-C5 -121°; C2-C4-C5-N6 -115°; C4-C5-O7-C8 -177°; C5-O7-C8-C9 -79°; O7-C8-C9-F10 -61°	5.6

C=C(C)CC(=N)OCCC(=O)O

conformer	shape	ΔE (kJ/mol)
1	C1-C2-C4-C5 -105°; C2-C4-C5-N6 24°; C4-C5-O7-C8 -177°; C5-O7-C8-C9 -81°; O7-C8-C9-C10 -68°	0.0
2	C1-C2-C4-C5 -105°; C2-C4-C5-N6 22°; C4-C5-O7-C8 -175°; C5-O7-C8-C9 -80°; O7-C8-C9-C10 -174°	0.1
3	C1-C2-C4-C5 106°; C2-C4-C5-N6 -28°; C4-C5-O7-C8 178°; C5-O7-C8-C9 80°; O7-C8-C9-C10 62°	0.4
4	C1-C2-C4-C5 -105°; C2-C4-C5-N6 23°; C4-C5-O7-C8 -177°; C5-O7-C8-C9 178°; O7-C8-C9-C10 179°	5.5
5	C1-C2-C4-C5 -120°; C2-C4-C5-N6 -113°; C4-C5-O7-C8 -178°; C5-O7-C8-C9 -80°; O7-C8-C9-C10 -67°	5.7

C=C(C)CC(=N)OCCCl

conformer	shape	ΔE (kJ/mol)
1	C1-C2-C4-C5 105°; C2-C4-C5-N6 -24°; C4-C5-O7-C8 178°; C5-O7-C8-C9 77°; O7-C8-C9-Cl10 61°	0.0
2	C1-C2-C4-C5 -105°; C2-C4-C5-N6 23°; C4-C5-O7-C8 -175°; C5-O7-C8-C9 -81°; O7-C8-C9-Cl10 -175°	0.5
3	C1-C2-C4-C5 -104°; C2-C4-C5-N6 24°; C4-C5-O7-C8 -178°; C5-O7-C8-C9 -178°; O7-C8-C9-Cl10 69°	1.6
4	C1-C2-C4-C5 -104°; C2-C4-C5-N6 24°; C4-C5-O7-C8 -175°; C5-O7-C8-C9 179°; O7-C8-C9-Cl10 -67°	1.8
5	C1-C2-C4-C5 -114°; C2-C4-C5-N6 -101°; C4-C5-O7-C8 -177°; C5-O7-C8-C9 81°; O7-C8-C9-Cl10 176°	5.5

C=C(C)CC(=N)OCNC(C)=O

conformer	shape	ΔE (kJ/mol)
1	C1-C2-C4-C5 104°; C2-C4-C5-N6 -22°; C4-C5-O7-C8 175°; C5-O7-C8-N9 69°; O7-C8-N9-C10 90°	0.0
2	C1-C2-C4-C5 104°; C2-C4-C5-N6 -24°; C4-C5-O7-C8 180°; C5-O7-C8-N9 178°; O7-C8-N9-C10 -84°	13.0
3	C1-C2-C4-C5 -105°; C2-C4-C5-N6 24°; C4-C5-O7-C8 179°; C5-O7-C8-N9 -179°; O7-C8-N9-C10 86°	13.1
4	C1-C2-C4-C5 -105°; C2-C4-C5-N6 24°; C4-C5-O7-C8 -177°; C5-O7-C8-N9 -179°; O7-C8-N9-C10 76°	15.6
5	C1-C2-C4-C5 104°; C2-C4-C5-N6 -22°; C4-C5-O7-C8 177°; C5-O7-C8-N9 -178°; O7-C8-N9-C10 76°	15.6